Conformers, computed (gas phase, atoms numbered as in the SMILES, hydrogens last, ±0.4 kJ/mol)

CC[C@@H]1CCC(=O)[C@H](CC)C1

| conformer | shape | ΔE (kJ/mol) |
| --- | --- | --- |
| 1 | C1-C2-C3-C4 -173°; C6-C8-C9-C10 72° | 0.0 |
| 2 | C1-C2-C3-C4 -63°; C6-C8-C9-C10 72° | 0.0 |
| 3 | C1-C2-C3-C4 -174°; C6-C8-C9-C10 173° | 1.5 |
| 4 | C1-C2-C3-C4 -64°; C6-C8-C9-C10 -72° | 3.2 |
| 5 | C1-C2-C3-C4 63°; C6-C8-C9-C10 173° | 5.0 |

CC[C@@H]1CCC(=O)[C@@H](CO)C1

| conformer | shape | ΔE (kJ/mol) |
| --- | --- | --- |
| 1 | C1-C2-C3-C4 -177°; C6-C8-C9-O10 62°; C8-C9-O10-H25 -67°; hydrogen bond O10-H···O7 2.14 Å | 0.0 |
| 2 | C1-C2-C3-C4 -57°; C6-C8-C9-O10 -65°; C8-C9-O10-H25 61°; hydrogen bond O10-H···O7 2.07 Å | 1.0 |
| 3 | C1-C2-C3-C4 -165°; C6-C8-C9-O10 -64°; C8-C9-O10-H25 62°; hydrogen bond O10-H···O7 2.08 Å | 1.4 |
| 4 | C1-C2-C3-C4 -175°; C6-C8-C9-O10 -65°; C8-C9-O10-H25 34°; hydrogen bond O10-H···O7 2.18 Å | 2.0 |
| 5 | C1-C2-C3-C4 70°; C6-C8-C9-O10 -64°; C8-C9-O10-H25 62°; hydrogen bond O10-H···O7 2.08 Å | 4.2 |

CC[C@@H]1CCC(=O)[C@@H](Cc2ccccc2)C1

| conformer | shape | ΔE (kJ/mol) |
| --- | --- | --- |
| 1 | C1-C2-C3-C4 -171°; C6-C8-C9-C10 -177°; C8-C9-C10-C11 75° | 0.0 |
| 2 | C1-C2-C3-C4 -178°; C6-C8-C9-C10 -80°; C8-C9-C10-C11 91° | 2.4 |
| 3 | C1-C2-C3-C4 -62°; C6-C8-C9-C10 -77°; C8-C9-C10-C11 94° | 2.6 |
| 4 | C1-C2-C3-C4 -174°; C6-C8-C9-C10 67°; C8-C9-C10-C11 93° | 5.9 |

CC[C@@H]1CCC(=O)[C@H](N(C)C)C1

| conformer | shape | ΔE (kJ/mol) |
| --- | --- | --- |
| 1 | C1-C2-C3-C4 -173°; C6-C8-N9-C10 -63° | 0.0 |
| 2 | C1-C2-C3-C4 -63°; C6-C8-N9-C10 66° | 0.2 |
| 3 | C1-C2-C3-C4 64°; C6-C8-N9-C10 -63° | 3.5 |
| 4 | C1-C2-C3-C4 -63°; C6-C8-N9-C10 -72° | 5.1 |
| 5 | C1-C2-C3-C4 -62°; C6-C8-N9-C10 -171° | 5.2 |

CC[C@@H]1CCC(=O)[C@H](NC(C)=O)C1

| conformer | shape | ΔE (kJ/mol) |
| --- | --- | --- |
| 1 | C1-C2-C3-C4 -173°; C6-C8-N9-C10 160°; C8-N9-C10-C11 -174° | 0.0 |
| 2 | C1-C2-C3-C4 -64°; C6-C8-N9-C10 158°; C8-N9-C10-C11 -173° | 0.2 |
| 3 | C1-C2-C3-C4 -174°; C6-C8-N9-C10 158°; C8-N9-C10-C11 -172° | 0.8 |
| 4 | C1-C2-C3-C4 -65°; C6-C8-N9-C10 161°; C8-N9-C10-C11 -177° | 1.0 |
| 5 | C1-C2-C3-C4 63°; C6-C8-N9-C10 159°; C8-N9-C10-C11 -174° | 4.5 |

CC[C@@H]1CCC(=O)[C@@H](O)C1

| conformer | shape | ΔE (kJ/mol) |
| --- | --- | --- |
| 1 | C1-C2-C3-C4 -176°; C6-C8-O9-H22 -3°; hydrogen bond O9-H···O7 2.02 Å | 0.0 |
| 2 | C1-C2-C3-C4 -62°; C6-C8-O9-H22 -4°; hydrogen bond O9-H···O7 2.02 Å | 0.1 |
| 3 | C1-C2-C3-C4 -165°; C6-C8-O9-H22 -10°; hydrogen bond O9-H···O7 2.05 Å | 11.4 |
| 4 | C1-C2-C3-C4 -56°; C6-C8-O9-H22 -10°; hydrogen bond O9-H···O7 2.05 Å | 11.4 |
| 5 | C1-C2-C3-C4 69°; C6-C8-O9-H22 -10°; hydrogen bond O9-H···O7 2.04 Å | 13.8 |